# Tautomeric equilibria, calculated (isolated molecules, 298.15 K, machine-learned potential, ±0.018 eV)

tautomer A: tautomer B, ΔH (A to B) (eV), ΔG (A to B) (eV), B at equilibrium (%)
C#Cc1c[nH]c(=O)cn1: C#Cc1cnc(O)cn1, -0.077, -0.070, 94
C#Cc1c[nH]c(=S)cn1: C#Cc1cnc(S)cn1, -0.121, -0.138, >99
C=C(O)c1cnccn1: CC(=O)c1cnccn1, -0.349, -0.385, >99